Enthalpies of isomers of C10H14O2, computed (gas phase, 298.15 K, machine-learned potential, ±0.5 kcal/mol):

isomer: ΔH relative to the lowest isomer listed (kcal/mol)
- CC(=O)[C@H]1C=CCC[C@@H]1C(C)=O: 0.0
- C=C(C)/C(O)=C/C(=O)CC1CC1: 25.0
- C=C(C)C(=O)/C=C\[C@H](O)C(=C)C: 33.7
- C=CC[C@H](CC#CC)OC(C)=O: 34.7
- CC(=O)C/C=C/[C@H](C=O)C1CC1: 35.7
- C=C[C@H](C#CC)OC(=O)CCC: 40.2
- C#C[C@H]1COC[C@H]2CCOC[C@H]21: 49.6
- C=C(CO/C=C\[C@H]1CO1)C1CC1: 81.0